## Calculated effects of one substituent (gas phase, 298.15 K, from a machine-learned potential, ±0.02 eV)

### Bond dissociation enthalpy

| substituent | molecule | product | bond dissociation enthalpy (eV) |
| --- | --- | --- | --- |
| fluoro | CC(=O)C(N)C(=O)OCF | CC(=O)[CH]C(=O)OCF + [NH2] | 3.405 |
| methylthio | CSCOC(=O)C(N)C(C)=O | CSCOC(=O)[CH]C(C)=O + [NH2] | 3.422 |
| cyclopropyl | CC(=O)C(N)C(=O)OCC1CC1 | CC(=O)[CH]C(=O)OCC1CC1 + [NH2] | 3.423 |
| ethyl | CCCOC(=O)C(N)C(C)=O | CCCOC(=O)[CH]C(C)=O + [NH2] | 3.427 |
| acetoxy | CC(=O)OCOC(=O)C(N)C(C)=O | CC(=O)[CH]C(=O)OCOC(C)=O + [NH2] | 3.440 |

| substituent | molecule | product | bond dissociation enthalpy (eV) |
| --- | --- | --- | --- |
| methoxycarbonyl | COC(=O)CC#CC(F)F | [CH2]C(=O)OC + [C]#CC(F)F | 5.225 |
| acetoxy | CC(=O)OCC#CC(F)F | [CH2]OC(C)=O + [C]#CC(F)F | 5.300 |
| oxiranyl | FC(F)C#CCC1CO1 | [C]#CC(F)F + [CH2]C1CO1 | 5.374 |
| methylsulfonyl | CS(=O)(=O)CC#CC(F)F | [CH2]S(C)(=O)=O + [C]#CC(F)F | 5.494 |
| H | CC#CC(F)F | [CH3] + [C]#CC(F)F | 5.556 |

### Deprotonation enthalpy

| substituent | molecule | product | deprotonation enthalpy (eV) |
| --- | --- | --- | --- |
| methoxycarbonyl | COC(=O)c1c[nH]c2cc(S)ccc12 | COC(=O)c1c[n-]c2cc(S)ccc12 | 14.463 |
| aminomethyl | NCc1c[nH]c2cc(S)ccc12 | NCc1c[n-]c2cc(S)ccc12 | 14.825 |
| tert-butyl | CC(C)(C)c1c[nH]c2cc(S)ccc12 | CC(C)(C)c1c[n-]c2cc(S)ccc12 | 14.920 |
| isopropyl | CC(C)c1c[nH]c2cc(S)ccc12 | CC(C)c1c[n-]c2cc(S)ccc12 | 14.932 |
| methoxy | COc1c[nH]c2cc(S)ccc12 | COc1c[n-]c2cc(S)ccc12 | 14.962 |